# Effects of one substituent, computed (isolated molecules, 298.15 K, ±0.6 kcal/mol)

## Bond dissociation enthalpy

| substituent | molecule | product | bond dissociation enthalpy (kcal/mol) |
| --- | --- | --- | --- |
| vinyl | C=CCNC(=O)C(N)c1ccccc1 | [CH2]C=C + [NH]C(=O)C(N)c1ccccc1 | 83.3 |
| ethynyl | C#CCNC(=O)C(N)c1ccccc1 | C#C[CH2] + [NH]C(=O)C(N)c1ccccc1 | 84.0 |
| phenyl | NC(C(=O)NCc1ccccc1)c1ccccc1 | [NH]C(=O)C(N)c1ccccc1 + [CH2]c1ccccc1 | 85.5 |
| cyano | N#CCNC(=O)C(N)c1ccccc1 | [CH2]C#N + [NH]C(=O)C(N)c1ccccc1 | 87.4 |
| methylthio | CSCNC(=O)C(N)c1ccccc1 | [CH2]SC + [NH]C(=O)C(N)c1ccccc1 | 90.9 |
| formyl | NC(C(=O)NCC=O)c1ccccc1 | [NH]C(=O)C(N)c1ccccc1 + [CH2]C=O | 91.0 |
| dimethylamino | CN(C)CNC(=O)C(N)c1ccccc1 | [CH2]N(C)C + [NH]C(=O)C(N)c1ccccc1 | 92.3 |
| mercapto | NC(C(=O)NCS)c1ccccc1 | [NH]C(=O)C(N)c1ccccc1 + [CH2]S | 92.3 |
| acetyl | CC(=O)CNC(=O)C(N)c1ccccc1 | [CH2]C(C)=O + [NH]C(=O)C(N)c1ccccc1 | 92.9 |
| carboxy | NC(C(=O)NCC(=O)O)c1ccccc1 | [NH]C(=O)C(N)c1ccccc1 + [CH2]C(=O)O | 93.2 |
| methoxycarbonyl | COC(=O)CNC(=O)C(N)c1ccccc1 | [CH2]C(=O)OC + [NH]C(=O)C(N)c1ccccc1 | 93.7 |
| amino | NCNC(=O)C(N)c1ccccc1 | [CH2]N + [NH]C(=O)C(N)c1ccccc1 | 93.9 |
| acetamido | CC(=O)NCNC(=O)C(N)c1ccccc1 | [CH2]NC(C)=O + [NH]C(=O)C(N)c1ccccc1 | 94.9 |
| cyclopropyl | NC(C(=O)NCC1CC1)c1ccccc1 | [NH]C(=O)C(N)c1ccccc1 + [CH2]C1CC1 | 95.0 |
| H | CNC(=O)C(N)c1ccccc1 | [CH3] + [NH]C(=O)C(N)c1ccccc1 | 96.3 |
| carbamoyl | NC(=O)CNC(=O)C(N)c1ccccc1 | [CH2]C(N)=O + [NH]C(=O)C(N)c1ccccc1 | 96.6 |
| chloro | NC(C(=O)NCCl)c1ccccc1 | [NH]C(=O)C(N)c1ccccc1 + [CH2]Cl | 96.7 |
| methyl | CCNC(=O)C(N)c1ccccc1 | [CH2]C + [NH]C(=O)C(N)c1ccccc1 | 97.6 |
| ethyl | CCCNC(=O)C(N)c1ccccc1 | [CH2]CC + [NH]C(=O)C(N)c1ccccc1 | 97.8 |
| bromo | NC(C(=O)NCBr)c1ccccc1 | [NH]C(=O)C(N)c1ccccc1 + [CH2]Br | 98.0 |
| methoxy | COCNC(=O)C(N)c1ccccc1 | [CH2]OC + [NH]C(=O)C(N)c1ccccc1 | 98.6 |
| isopropyl | CC(C)CNC(=O)C(N)c1ccccc1 | [CH2]C(C)C + [NH]C(=O)C(N)c1ccccc1 | 99.1 |
| trifluoromethyl | NC(C(=O)NCC(F)(F)F)c1ccccc1 | [NH]C(=O)C(N)c1ccccc1 + [CH2]C(F)(F)F | 99.1 |
| aminomethyl | NCCNC(=O)C(N)c1ccccc1 | [CH2]CN + [NH]C(=O)C(N)c1ccccc1 | 99.3 |
| nitro | NC(C(=O)NC[N+](=O)[O-])c1ccccc1 | [NH]C(=O)C(N)c1ccccc1 + [CH2][N+](=O)[O-] | 99.3 |
| hydroxy | NC(C(=O)NCO)c1ccccc1 | [NH]C(=O)C(N)c1ccccc1 + [CH2]O | 99.6 |
| hydroxymethyl | NC(C(=O)NCCO)c1ccccc1 | [NH]C(=O)C(N)c1ccccc1 + [CH2]CO | 99.7 |
| tert-butyl | CC(C)(C)CNC(=O)C(N)c1ccccc1 | [CH2]C(C)(C)C + [NH]C(=O)C(N)c1ccccc1 | 100.3 |
| acetoxy | CC(=O)OCNC(=O)C(N)c1ccccc1 | [CH2]OC(C)=O + [NH]C(=O)C(N)c1ccccc1 | 101.5 |
| fluoro | NC(C(=O)NCF)c1ccccc1 | [NH]C(=O)C(N)c1ccccc1 + [CH2]F | 102.8 |
| methylsulfonyl | CS(=O)(=O)CNC(=O)C(N)c1ccccc1 | [CH2]S(C)(=O)=O + [NH]C(=O)C(N)c1ccccc1 | 103.1 |

| substituent | molecule | product | bond dissociation enthalpy (kcal/mol) |
| --- | --- | --- | --- |
| ethyl | CCc1c[nH]c2cc(Cc3ccccc3)ccc12 | CCc1c[nH]c2cc(Cc3ccccc3)[c]cc12 + [H] | 112.8 |
| bromo | Brc1c[nH]c2cc(Cc3ccccc3)ccc12 | Brc1c[nH]c2cc(Cc3ccccc3)[c]cc12 + [H] | 112.8 |
| methylthio | CSc1c[nH]c2cc(Cc3ccccc3)ccc12 | CSc1c[nH]c2cc(Cc3ccccc3)[c]cc12 + [H] | 112.8 |
| methyl | Cc1c[nH]c2cc(Cc3ccccc3)ccc12 | Cc1c[nH]c2cc(Cc3ccccc3)[c]cc12 + [H] | 112.8 |
| formyl | O=Cc1c[nH]c2cc(Cc3ccccc3)ccc12 | O=Cc1c[nH]c2cc(Cc3ccccc3)[c]cc12 + [H] | 112.8 |
| vinyl | C=Cc1c[nH]c2cc(Cc3ccccc3)ccc12 | C=Cc1c[nH]c2cc(Cc3ccccc3)[c]cc12 + [H] | 112.9 |
| mercapto | Sc1c[nH]c2cc(Cc3ccccc3)ccc12 | Sc1c[nH]c2cc(Cc3ccccc3)[c]cc12 + [H] | 112.9 |
| amino | Nc1c[nH]c2cc(Cc3ccccc3)ccc12 | Nc1c[nH]c2cc(Cc3ccccc3)[c]cc12 + [H] | 113.0 |
| methoxy | COc1c[nH]c2cc(Cc3ccccc3)ccc12 | COc1c[nH]c2cc(Cc3ccccc3)[c]cc12 + [H] | 113.0 |
| chloro | Clc1c[nH]c2cc(Cc3ccccc3)ccc12 | Clc1c[nH]c2cc(Cc3ccccc3)[c]cc12 + [H] | 113.1 |
| hydroxymethyl | OCc1c[nH]c2cc(Cc3ccccc3)ccc12 | OCc1c[nH]c2cc(Cc3ccccc3)[c]cc12 + [H] | 113.1 |
| hydroxy | Oc1c[nH]c2cc(Cc3ccccc3)ccc12 | Oc1c[nH]c2cc(Cc3ccccc3)[c]cc12 + [H] | 113.1 |
| cyano | N#Cc1c[nH]c2cc(Cc3ccccc3)ccc12 | N#Cc1c[nH]c2cc(Cc3ccccc3)[c]cc12 + [H] | 113.1 |
| H | c1ccc(Cc2ccc3cc[nH]c3c2)cc1 | [c]1cc2cc[nH]c2cc1Cc1ccccc1 + [H] | 113.1 |
| ethynyl | C#Cc1c[nH]c2cc(Cc3ccccc3)ccc12 | C#Cc1c[nH]c2cc(Cc3ccccc3)[c]cc12 + [H] | 113.1 |
| aminomethyl | NCc1c[nH]c2cc(Cc3ccccc3)ccc12 | NCc1c[nH]c2cc(Cc3ccccc3)[c]cc12 + [H] | 113.3 |
| fluoro | Fc1c[nH]c2cc(Cc3ccccc3)ccc12 | Fc1c[nH]c2cc(Cc3ccccc3)[c]cc12 + [H] | 113.4 |

## Proton affinity

| substituent | molecule | product | proton affinity (kcal/mol) |
| --- | --- | --- | --- |
| nitro | Nc1ccc2nc([N+](=O)[O-])[nH]c2c1 | Nc1ccc2[nH+]c([N+](=O)[O-])[nH]c2c1 | 217.8 |
| cyano | N#Cc1nc2ccc(N)cc2[nH]1 | N#Cc1[nH]c2cc(N)ccc2[nH+]1 | 219.6 |
| trifluoromethyl | Nc1ccc2nc(C(F)(F)F)[nH]c2c1 | Nc1ccc2[nH+]c(C(F)(F)F)[nH]c2c1 | 222.5 |
| fluoro | Nc1ccc2nc(F)[nH]c2c1 | Nc1ccc2[nH+]c(F)[nH]c2c1 | 222.6 |
| carbamoyl | NC(=O)c1nc2ccc(N)cc2[nH]1 | NC(=O)c1[nH]c2cc(N)ccc2[nH+]1 | 223.4 |
| formyl | Nc1ccc2nc(C=O)[nH]c2c1 | Nc1ccc2[nH+]c(C=O)[nH]c2c1 | 223.6 |
| methylsulfonyl | CS(=O)(=O)c1nc2ccc(N)cc2[nH]1 | CS(=O)(=O)c1[nH]c2cc(N)ccc2[nH+]1 | 223.9 |
| carboxy | Nc1ccc2nc(C(=O)O)[nH]c2c1 | Nc1ccc2[nH+]c(C(=O)O)[nH]c2c1 | 226.1 |
| acetyl | CC(=O)c1nc2ccc(N)cc2[nH]1 | CC(=O)c1[nH]c2cc(N)ccc2[nH+]1 | 226.6 |
| chloro | Nc1ccc2nc(Cl)[nH]c2c1 | Nc1ccc2[nH+]c(Cl)[nH]c2c1 | 226.8 |
| hydroxy | Nc1ccc2nc(O)[nH]c2c1 | Nc1ccc2[nH+]c(O)[nH]c2c1 | 226.9 |
| bromo | Nc1ccc2nc(Br)[nH]c2c1 | Nc1ccc2[nH+]c(Br)[nH]c2c1 | 228.0 |
| mercapto | Nc1ccc2nc(S)[nH]c2c1 | Nc1ccc2[nH+]c(S)[nH]c2c1 | 230.9 |
| methoxy | COc1nc2ccc(N)cc2[nH]1 | COc1[nH]c2cc(N)ccc2[nH+]1 | 231.2 |
| methoxycarbonyl | COC(=O)c1nc2ccc(N)cc2[nH]1 | COC(=O)c1[nH]c2cc(N)ccc2[nH+]1 | 231.7 |
| acetamido | CC(=O)Nc1nc2ccc(N)cc2[nH]1 | CC(=O)Nc1[nH]c2cc(N)ccc2[nH+]1 | 232.5 |
| ethynyl | C#Cc1nc2ccc(N)cc2[nH]1 | C#Cc1[nH]c2cc(N)ccc2[nH+]1 | 232.5 |
| H | Nc1ccc2nc[nH]c2c1 | Nc1ccc2[nH+]c[nH]c2c1 | 232.5 |
| acetoxy | CC(=O)Oc1nc2ccc(N)cc2[nH]1 | CC(=O)Oc1[nH]c2cc(N)ccc2[nH+]1 | 233.3 |
| methylthio | CSc1nc2ccc(N)cc2[nH]1 | CSc1[nH]c2cc(N)ccc2[nH+]1 | 233.4 |
| vinyl | C=Cc1nc2ccc(N)cc2[nH]1 | C=Cc1[nH]c2cc(N)ccc2[nH+]1 | 235.1 |
| hydroxymethyl | Nc1ccc2nc(CO)[nH]c2c1 | Nc1ccc2[nH+]c(CO)[nH]c2c1 | 235.5 |
| amino | Nc1ccc2nc(N)[nH]c2c1 | Nc1ccc2[nH+]c(N)[nH]c2c1 | 236.1 |
| methyl | Cc1nc2ccc(N)cc2[nH]1 | Cc1[nH]c2cc(N)ccc2[nH+]1 | 236.3 |
| cyclopropyl | Nc1ccc2nc(C3CC3)[nH]c2c1 | Nc1ccc2[nH+]c(C3CC3)[nH]c2c1 | 237.4 |
| phenyl | Nc1ccc2nc(-c3ccccc3)[nH]c2c1 | Nc1ccc2[nH+]c(-c3ccccc3)[nH]c2c1 | 237.6 |
| ethyl | CCc1nc2ccc(N)cc2[nH]1 | CCc1[nH]c2cc(N)ccc2[nH+]1 | 238.1 |
| isopropyl | CC(C)c1nc2ccc(N)cc2[nH]1 | CC(C)c1[nH]c2cc(N)ccc2[nH+]1 | 238.4 |
| aminomethyl | NCc1nc2ccc(N)cc2[nH]1 | NCc1[nH]c2cc(N)ccc2[nH+]1 | 238.5 |
| tert-butyl | CC(C)(C)c1nc2ccc(N)cc2[nH]1 | CC(C)(C)c1[nH]c2cc(N)ccc2[nH+]1 | 239.4 |
| benzyl | Nc1ccc2nc(Cc3ccccc3)[nH]c2c1 | Nc1ccc2[nH+]c(Cc3ccccc3)[nH]c2c1 | 239.5 |
| dimethylamino | CN(C)c1nc2ccc(N)cc2[nH]1 | CN(C)c1[nH]c2cc(N)ccc2[nH+]1 | 241.4 |